Electron affinities of radicals (computed, isolated molecules, 298.15 K, ±0.5 kcal/mol):

radical,anion,electron affinity (kcal/mol)
C=C(C)CC(OC)(OC)c1ccc([NH])cc1,C=C(C)CC(OC)(OC)c1ccc([NH-])cc1,40.4
[CH2]C(=O)CC(C=C)(OC)OC,C=CC(CC([CH2-])=O)(OC)OC,45.1
C=CC([CH]C(C)=O)(OC)OC,C=CC([CH-]C(C)=O)(OC)OC,48.0
C=CCC([CH]C=O)(OC)OC,C=CCC([CH-]C=O)(OC)OC,49.9